# Conformers of COc1ccc([C@@H]2C=C2C(C)C)cc1 (computed, isolated molecules, atoms numbered as in the SMILES, hydrogens last, machine-learned potential, ±0.1 kcal/mol)

conformer,shape,ΔE (kcal/mol)
1,C1-O2-C3-C4 179°; C5-C6-C7-C8 20°; C8-C9-C10-C11 -123°,0.00
2,C1-O2-C3-C4 180°; C5-C6-C7-C8 19°; C8-C9-C10-C11 -120°,0.24
3,C1-O2-C3-C4 -1°; C5-C6-C7-C8 27°; C8-C9-C10-C11 124°,0.30